Acidities of CC(=O)OCS(=O)(=O)NCC#N, computed (gas phase, 298.15 K, machine-learned potential, ±2 kJ/mol)

ion formed	atom	deprotonation enthalpy (kJ/mol)
CC(=O)OCS(=O)(=O)[N-]CC#N	N	1373.2
[CH2-]C(=O)OCS(=O)(=O)NCC#N	C	1437.2
CC(=O)OCS(=O)(=O)N[CH-]C#N	C	1457.4
CC(=O)O[CH-]S(=O)(=O)NCC#N	C	1484.9